**Calculated vibrations (gas phase, harmonic)**

F[C@H](Oc1ccccc1)[C@H]1O[C@@H]2SCS[C@@H]2CS1, C12H13FO2S3

Frequencies (harmonic, cm-1): 17, 37, 48, 74, 110, 130, 136, 152, 203, 217, 265, 278, 294, 335, 364, 403, 408, 418, 446, 491, 512, 531, 561, 591, 619, 663, 708, 711, 741, 752, 761, 781, 798, 832, 848, 860, 879, 886, 931, 960, 985, 1003, 1004, 1019, 1045, 1048, 1094, 1098, 1107, 1113, 1134, 1162, 1169, 1172, 1184, 1186, 1222, 1233, 1278, 1279, 1290, 1318, 1327, 1350, 1352, 1387, 1394, 1434, 1464, 1480, 1489, 1530, 1639, 1647, 3054, 3062, 3072, 3079, 3120, 3121, 3130, 3138, 3185, 3195, 3206, 3214, 3225
Zero-point energy: 617 kJ/mol
Entropy at 298.15 K (vibrations below 60 cm^-1 counted as 60): 537.7 J/(mol K)
Rotational constants (GHz): 0.488, 0.272, 0.201

F[C@H](c1ccncc1)N(C#Cc1nnns1)c1ccccc1, C15H10FN5S

Frequencies (harmonic, cm-1): 16, 23, 26, 32, 44, 56, 80, 118, 128, 141, 198, 237, 255, 308, 312, 356, 382, 412, 416, 438, 457, 481, 486, 545, 550, 576, 623, 625, 647, 655, 675, 696, 709, 727, 741, 767, 778, 826, 845, 889, 905, 921, 935, 985, 985, 1005, 1007, 1008, 1017, 1030, 1040, 1050, 1086, 1092, 1105, 1113, 1146, 1176, 1204, 1229, 1244, 1254, 1256, 1294, 1312, 1327, 1352, 1365, 1371, 1419, 1442, 1489, 1524, 1532, 1542, 1614, 1641, 1648, 1651, 2301, 3095, 3179, 3180, 3188, 3196, 3200, 3204, 3214, 3222, 3228
Zero-point energy: 597 kJ/mol
Entropy at 298.15 K (vibrations below 60 cm^-1 counted as 60): 588.7 J/(mol K)
Rotational constants (GHz): 0.439, 0.135, 0.116

FC1(Br)CCC1, C4H6BrF

Frequencies (harmonic, cm-1): 135, 261, 297, 323, 426, 531, 649, 785, 791, 926, 929, 982, 1042, 1116, 1140, 1193, 1203, 1248, 1255, 1281, 1302, 1470, 1486, 1509, 3076, 3080, 3097, 3152, 3159, 3166
Zero-point energy: 245 kJ/mol
Entropy at 298.15 K (vibrations below 60 cm^-1 counted as 60): 331.2 J/(mol K)
Rotational constants (GHz): 3.763, 1.770, 1.484

F[C@]1(Br)CCC[C@]2(Cl)C[C@H]21, C7H9BrClF

Frequencies (harmonic, cm-1): 97, 112, 172, 193, 250, 314, 320, 338, 374, 415, 487, 517, 581, 610, 632, 773, 822, 848, 875, 890, 935, 988, 997, 1021, 1065, 1084, 1100, 1137, 1152, 1214, 1229, 1262, 1270, 1327, 1343, 1359, 1372, 1448, 1478, 1482, 1494, 1506, 3051, 3062, 3084, 3096, 3099, 3122, 3142, 3148, 3242
Zero-point energy: 388 kJ/mol
Entropy at 298.15 K (vibrations below 60 cm^-1 counted as 60): 403.6 J/(mol K)
Rotational constants (GHz): 1.213, 0.706, 0.586

F[C@]1(Br)CCC[C@]2(Cl)C[C@@H]21, C7H9BrClF

Frequencies (harmonic, cm-1): 70, 91, 192, 227, 252, 308, 315, 342, 382, 408, 440, 461, 529, 632, 695, 803, 839, 880, 902, 929, 950, 966, 1016, 1051, 1071, 1085, 1110, 1126, 1162, 1206, 1230, 1282, 1296, 1316, 1376, 1381, 1392, 1414, 1484, 1492, 1500, 1507, 3040, 3045, 3058, 3105, 3117, 3119, 3145, 3198, 3245
Zero-point energy: 390 kJ/mol
Entropy at 298.15 K (vibrations below 60 cm^-1 counted as 60): 407.9 J/(mol K)
Rotational constants (GHz): 1.273, 0.547, 0.513